A distorted molecule: calculated positions (Å) and forces (eV/Å, ±0.009); atoms in the order of the SMILES, hydrogens last

# CC(C)[C@@H](C)OO

Energy above the relaxed shape: 2.221 eV

19
positions, forces
C -1.087 0.019 -1.555 0.344 -0.224 0.114
C -0.722 0.237 -0.092 -0.284 2.599 0.029
C -0.330 1.685 0.173 -0.916 1.118 -0.328
C 0.461 -0.446 0.415 -4.427 -10.138 -1.479
C 1.726 -0.523 -0.263 2.134 1.988 -0.130
O 0.603 -0.664 1.755 1.406 1.567 2.265
O -0.621 -1.064 2.430 -0.158 0.242 -0.655
H -1.947 0.630 -1.827 0.030 0.042 0.117
H -0.265 0.300 -2.215 -0.016 0.007 -0.020
H -1.340 -1.023 -1.755 0.058 -0.004 0.079
H -1.599 0.003 0.514 0.312 -0.190 0.101
H -0.009 1.822 1.204 -0.027 0.009 0.025
H 0.480 2.001 -0.486 -0.005 -0.028 -0.004
H -1.178 2.343 -0.013 0.062 0.243 0.048
H 0.016 -1.767 0.127 0.745 2.462 0.121
H 2.413 -1.305 0.055 -0.405 -0.009 0.233
H 1.661 -0.543 -1.348 -0.306 0.051 0.147
H 2.131 0.438 0.045 1.298 0.285 -0.523
H -0.293 -1.836 2.904 0.155 -0.018 -0.138